## Conformers of C[Si](C)(C)[C@]1(O)S[C@@H](CCO)[C@@H]1S(N)(=O)=O (computed, isolated molecules, atoms numbered as in the SMILES, hydrogens last, from a machine-learned potential, ±0.004 eV)

conformer	shape	relative energy (eV)
1	C1-Si2-C5-O6 -59°; Si2-C5-O6-H26 -165°; S7-C8-C9-C10 63°; C8-C9-C10-O11 67°; C9-C10-O11-H32 35°; hydrogen bond O11-H···O15 2.26 Å	0.000
2	C1-Si2-C5-O6 174°; Si2-C5-O6-H26 65°; S7-C8-C9-C10 162°; C8-C9-C10-O11 47°; C9-C10-O11-H32 63°; hydrogen bond N14-H···O11 2.13 Å	0.168
3	C1-Si2-C5-O6 174°; Si2-C5-O6-H26 59°; S7-C8-C9-C10 -66°; C8-C9-C10-O11 -62°; C9-C10-O11-H32 175°	0.182
4	C1-Si2-C5-O6 -61°; Si2-C5-O6-H26 74°; S7-C8-C9-C10 -64°; C8-C9-C10-O11 -61°; C9-C10-O11-H32 176°	0.199
5	C1-Si2-C5-O6 173°; Si2-C5-O6-H26 68°; S7-C8-C9-C10 -67°; C8-C9-C10-O11 -179°; C9-C10-O11-H32 -66°	0.245